# Proton affinities (computed, isolated molecules, 298.15 K, from a machine-learned potential, ±0.4 kcal/mol)

## CC(C)C(=N)CCC#N

ion formed: atom; proton affinity (kcal/mol)
- CC(C)C(=[NH2+])CCC#N: N; 223.1
- CC(C)C(=N)CCC#[NH+]: N; 195.0

## CC(C)CC(=N)C#N

- CC(C)CC(=[NH2+])C#N: N; 205.2
- CC(C)CC(=N)C#[NH+]: N; 185.2

## CC(C)CC(=N)[N+](=O)[O-]

- CC(C)CC(=[NH2+])[N+](=O)[O-]: N; 200.0

## CC(C)CC=N

- CC(C)CC=[NH2+]: N; 220.9

## CCC(=N)C(N)=O

- CCC(=[NH2+])C(N)=O: N; 216.8
- CCC(=N)C(N)=[OH+]: O; 210.0

## CCC(C)=N

- CCC(C)=[NH2+]: N; 226.9